**Electron affinities of radicals, calculated (gas phase, 298.15 K, ±0.5 kcal/mol)**

| radical | anion | electron affinity (kcal/mol) |
| --- | --- | --- |
| [S]C1CCCC1C1CC1 | [S-]C1CCCC1C1CC1 | 49.5 |